**Bonds broken and formed (calculated, gas phase, 298.15 K, bond dissociation enthalpies in kJ/mol, ±2 kJ/mol)**

NCC1CC(=O)N(F)C1 + CCl (chloromethane) -> CCN (ethylamine) + O=C1CC(Cl)CN1F
Broken: C-C in NCC1CC(=O)N(F)C1 344.3, C-Cl in CCl (chloromethane) 349.7
Formed: C-C in CCN (ethylamine) 345.1, C-Cl in O=C1CC(Cl)CN1F 342.6
ΔH = 694.0 - 687.7 = 6.3 kJ/mol